Conformers (calculated, isolated molecules, atoms numbered as in the SMILES, hydrogens last, ±0.1 kcal/mol)

O=C(O)/C(=N\c1ncsn1)c1cc2c(cc1[N+](=O)[O-])C[C@@H]2C(F)F

conformer  shape                                                                                                                              energy above the lowest (kcal/mol)
1          O1-C2-O3-H25 0°; O1-C2-C4-N5 143°; C4-N5-C6-N7 121°; C2-C4-C11-C12 132°; C15-C16-N17-O18 -24°                                      0.00
2          O1-C2-O3-H25 -179°; O1-C2-C4-N5 -139°; C4-N5-C6-N7 -49°; C2-C4-C11-C12 -124°; C15-C16-N17-O18 19°; hydrogen bond O3-H···N7 1.77 Å  0.30
3          O1-C2-O3-H25 0°; O1-C2-C4-N5 142°; C4-N5-C6-N7 -59°; C2-C4-C11-C12 134°; C15-C16-N17-O18 152°                                      0.42
4          O1-C2-O3-H25 179°; O1-C2-C4-N5 139°; C4-N5-C6-N7 52°; C2-C4-C11-C12 127°; C15-C16-N17-O18 156°; hydrogen bond O3-H···N7 1.78 Å     0.89

O=C(O)C(=O)c1ccc2cc[nH]c2c1Cl

conformer  shape                                                                                   energy above the lowest (kcal/mol)
1          O1-C2-O3-H16 177°; O1-C2-C4-O5 -172°; C2-C4-C6-C7 33°; hydrogen bond O3-H···O5 1.93 Å   0.00
2          O1-C2-O3-H16 -173°; O1-C2-C4-O5 163°; C2-C4-C6-C7 130°; hydrogen bond O3-H···O5 2.01 Å  0.88
3          O1-C2-O3-H16 0°; O1-C2-C4-O5 -118°; C2-C4-C6-C7 -146°                                   1.95
4          O1-C2-O3-H16 -1°; O1-C2-C4-O5 -59°; C2-C4-C6-C7 152°                                    2.74